**Bond dissociation enthalpies of C1Cc2nonc2CS1, calculated (gas phase, 298.15 K, ±0.02 eV)**

bond: radicals formed, bond dissociation enthalpy (eV)
C-H: [CH]1Cc2nonc2CS1 + [H], 4.089
C-H: [CH]1CSCc2nonc21 + [H], 3.927
C-H: [CH]1SCCc2nonc21 + [H], 3.625